Computed isomers (gas phase, 298.15 K):

C5H5F2N3O3 (±0.6 kcal/mol):

isomer	enthalpy above the lowest of these (kcal/mol)
N[C@H](OC(=O)c1conn1)C(F)F	0.0
NCc1nc(C(F)F)oc1[N+](=O)[O-]	48.8
CC(F)(F)Cc1noc([N+](=O)[O-])n1	56.8

C5H7BrS (±0.17 kcal/mol):

isomer	enthalpy above the lowest of these (kcal/mol)
S[C@H]1C[C@H]1/C=C\Br	0.0
S[C@H]1C[C@@H]1/C=C\Br	0.8
S[C@H]1C[C@H]1/C=C/Br	0.9
S[C@H]1C[C@@H]1/C=C/Br	1.3

C11H14F6O2 (±0.3 kcal/mol):

isomer	enthalpy above the lowest of these (kcal/mol)
CO[C@H]1[C@H]2CC[C@@H](C(F)(F)F)C[C@H]2[C@H]1OC(F)(F)F	0.0
CO[C@H]1[C@H]2CC[C@H](C(F)(F)F)C[C@H]2[C@H]1OC(F)(F)F	0.4
CO[C@H]1[C@H]2CC[C@H](C(F)(F)F)C[C@@H]2[C@@H]1OC(F)(F)F	6.1
CO[C@H]1[C@H]2CC[C@@H](C(F)(F)F)C[C@@H]2[C@H]1OC(F)(F)F	7.2

C15H17NO2 (±0.3 kcal/mol):

isomer	enthalpy above the lowest of these (kcal/mol)
Cc1cccc(C#C[C@H]2CCC[C@@H]([N+](=O)[O-])C2)c1	0.0
Cc1cccc(C#C[C@H]2CCC[C@H]([N+](=O)[O-])C2)c1	0.5

C6H10N2O3 (±0.2 kcal/mol):

isomer	enthalpy above the lowest of these (kcal/mol)
CC(=O)CC(=O)O/N=C/CN	0.0
CC(=O)CC(=O)O/N=C\CN	1.4

C16H20S (±0.3 kcal/mol):

isomer	enthalpy above the lowest of these (kcal/mol)
CC(C)(C)[C@H]1CCS[C@@H]1C#Cc1ccccc1	0.0
CC(C)(C)[C@H]1CCS[C@H]1C#Cc1ccccc1	0.2